Computed vibrations of C#CCC(=O)/N=C/c1ccc([N+](=O)[O-])cc1, C11H8N2O3 (gas phase, harmonic)

Frequencies (harmonic, cm-1): 16, 30, 49, 56, 74, 84, 160, 162, 206, 235, 314, 320, 331, 382, 418, 447, 490, 503, 536, 594, 639, 651, 664, 685, 687, 720, 769, 831, 854, 873, 876, 901, 971, 981, 989, 1007, 1016, 1033, 1118, 1131, 1177, 1191, 1242, 1273, 1315, 1322, 1346, 1384, 1399, 1446, 1460, 1533, 1588, 1650, 1651, 1688, 1770, 2182, 3057, 3066, 3128, 3190, 3213, 3237, 3238, 3463
Zero-point energy: 4.650 eV
Entropy at 298.15 K (vibrations below 60 cm^-1 counted as 60): 514.0 J/(mol K)
Rotational constants (GHz): 1.409, 0.201, 0.192